Proton affinities, computed (gas phase, 298.15 K, ±2 kJ/mol):

C#CCOS(=O)(=O)OC:

ion formed	atom	proton affinity (kJ/mol)
C#CCOS(=O)(=[OH+])OC	O	779.7
C#CC[OH+]S(=O)(=O)OC	O	717.7
C#CCOS(=O)(=O)[OH+]C	O	715.4

C=C(C)COS(=O)(=O)OC:

ion formed	atom	proton affinity (kJ/mol)
C=C(C)COS(=O)(=[OH+])OC	O	794.9
C=C(C)COS(=O)(=O)[OH+]C	O	745.7
C=C(C)C[OH+]S(=O)(=O)OC	O	737.7

CC#CCOS(=O)(=O)OC:

ion formed	atom	proton affinity (kJ/mol)
CC#CCOS(=O)(=[OH+])OC	O	798.4
CC#CCOS(=O)(=O)[OH+]C	O	750.9
CC#CC[OH+]S(=O)(=O)OC	O	736.8

COC(=O)COS(=O)(=O)OC:

ion formed	atom	proton affinity (kJ/mol)
COC(=[OH+])COS(=O)(=O)OC	O	837.5

COS(=O)(=O)OC:

ion formed	atom	proton affinity (kJ/mol)
COS(=O)(=[OH+])OC	O	771.9
COS(=O)(=O)[OH+]C	O	711.5

COS(=O)(=O)OCB(O)O:

ion formed	atom	proton affinity (kJ/mol)
COS(=O)(=[OH+])OCB(O)O	O	766.8
COS(=O)(=O)OCB(O)[OH2+]	O	731.6
C[OH+]S(=O)(=O)OCB(O)O	O	711.0
COS(=O)(=O)[OH+]CB(O)O	O	707.5

COS(=O)(=O)OCBr:

ion formed	atom	proton affinity (kJ/mol)
COS(=O)(=[OH+])OCBr	O	756.6
C[OH+]S(=O)(=O)OCBr	O	709.5
COS(=O)(=O)[OH+]CBr	O	688.0

COS(=O)(=O)OCC#N:

ion formed	atom	proton affinity (kJ/mol)
COS(=O)(=O)OCC#[NH+]	N	760.3
COS(=O)(=[OH+])OCC#N	O	739.0
C[OH+]S(=O)(=O)OCC#N	O	696.1
COS(=O)(=O)[OH+]CC#N	O	666.4

COS(=O)(=O)OCC(C)(C)C:

ion formed	atom	proton affinity (kJ/mol)
COS(=O)(=[OH+])OCC(C)(C)C	O	790.6
COS(=O)(=O)[OH+]CC(C)(C)C	O	739.9
C[OH+]S(=O)(=O)OCC(C)(C)C	O	731.0

COS(=O)(=O)OCC(C)=O:

ion formed	atom	proton affinity (kJ/mol)
COS(=O)(=O)OCC(C)=[OH+]	O	830.2
COS(=O)(=[OH+])OCC(C)=O	O	820.3

COS(=O)(=O)OCC1CC1:

ion formed	atom	proton affinity (kJ/mol)
COS(=O)(=[OH+])OCC1CC1	O	795.6
COS(=O)(=O)[OH+]CC1CC1	O	745.1
C[OH+]S(=O)(=O)OCC1CC1	O	732.9

COS(=O)(=O)OCC1CCC1:

ion formed	atom	proton affinity (kJ/mol)
COS(=O)(=[OH+])OCC1CCC1	O	791.1
COS(=O)(=O)[OH+]CC1CCC1	O	740.8
C[OH+]S(=O)(=O)OCC1CCC1	O	731.3